Calculated forces (±9 kJ/mol/nm), one bond to hydrogen stretched or pressed. Atoms in the order of the SMILES, hydrogens last

molecule                          bond    relaxed length (nm)  length (nm)  force on H, away from its neighbour (kJ/mol/nm)  energy above the relaxed shape (kJ/mol)
C[S@](=O)[C@H]1C[C@@H]1OC(F)(F)F  C5–H17  0.1081               0.0994       3724                                             14.7